## Conformers (computed, isolated molecules, atoms numbered as in the SMILES, hydrogens last, machine-learned potential, ±0.4 kJ/mol)

### CC(=O)N/C=C/C(=O)OCCN

| conformer | shape | relative energy (kJ/mol) |
| --- | --- | --- |
| 1 | C1-C2-N4-C5 -178°; C2-N4-C5-C6 -180°; C5-C6-C7-O8 0°; C6-C7-O9-C10 180°; C7-O9-C10-C11 177° | 0.00 |
| 2 | C1-C2-N4-C5 -179°; C2-N4-C5-C6 179°; C5-C6-C7-O8 -1°; C6-C7-O9-C10 180°; C7-O9-C10-C11 178° | 0.31 |
| 3 | C1-C2-N4-C5 0°; C2-N4-C5-C6 179°; C5-C6-C7-O8 -1°; C6-C7-O9-C10 -180°; C7-O9-C10-C11 101° | 1.00 |
| 4 | C1-C2-N4-C5 178°; C2-N4-C5-C6 179°; C5-C6-C7-O8 -1°; C6-C7-O9-C10 179°; C7-O9-C10-C11 -83° | 2.84 |
| 5 | C1-C2-N4-C5 178°; C2-N4-C5-C6 -180°; C5-C6-C7-O8 -180°; C6-C7-O9-C10 179°; C7-O9-C10-C11 -83° | 3.57 |

### CC(=O)N/C=C\C(=O)OCCN

| conformer | shape | relative energy (kJ/mol) |
| --- | --- | --- |
| 1 | C1-C2-N4-C5 -178°; C2-N4-C5-C6 180°; C5-C6-C7-O8 0°; C6-C7-O9-C10 -180°; C7-O9-C10-C11 -180°; hydrogen bond N4-H···O8 1.96 Å | 0.00 |
| 2 | C1-C2-N4-C5 179°; C2-N4-C5-C6 -180°; C5-C6-C7-O8 0°; C6-C7-O9-C10 -180°; C7-O9-C10-C11 179°; hydrogen bond N4-H···O8 1.96 Å | 0.71 |
| 3 | C1-C2-N4-C5 178°; C2-N4-C5-C6 180°; C5-C6-C7-O8 0°; C6-C7-O9-C10 -179°; C7-O9-C10-C11 102°; hydrogen bond N4-H···O8 1.96 Å | 2.15 |
| 4 | C1-C2-N4-C5 178°; C2-N4-C5-C6 180°; C5-C6-C7-O8 0°; C6-C7-O9-C10 180°; C7-O9-C10-C11 -83°; hydrogen bond N4-H···O8 1.96 Å | 3.99 |
| 5 | C1-C2-N4-C5 179°; C2-N4-C5-C6 180°; C5-C6-C7-O8 0°; C6-C7-O9-C10 -180°; C7-O9-C10-C11 -180°; hydrogen bond N4-H···O8 1.96 Å | 4.50 |

### CC(=O)N/C=C/C(=O)OCCc1ccccc1

| conformer | shape | relative energy (kJ/mol) |
| --- | --- | --- |
| 1 | C1-C2-N4-C5 178°; C2-N4-C5-C6 178°; C5-C6-C7-O8 168°; C6-C7-O9-C10 171°; C7-O9-C10-C11 -172° | 0.00 |
| 2 | C1-C2-N4-C5 1°; C2-N4-C5-C6 179°; C5-C6-C7-O8 0°; C6-C7-O9-C10 180°; C7-O9-C10-C11 -82° | 1.07 |
| 3 | C1-C2-N4-C5 -179°; C2-N4-C5-C6 -180°; C5-C6-C7-O8 0°; C6-C7-O9-C10 -180°; C7-O9-C10-C11 82° | 1.13 |
| 4 | C1-C2-N4-C5 178°; C2-N4-C5-C6 180°; C5-C6-C7-O8 179°; C6-C7-O9-C10 178°; C7-O9-C10-C11 -81° | 1.84 |
| 5 | C1-C2-N4-C5 -177°; C2-N4-C5-C6 180°; C5-C6-C7-O8 0°; C6-C7-O9-C10 178°; C7-O9-C10-C11 -78° | 2.13 |